## Deprotonation enthalpies of CS(=O)C1C(=O)NC(=O)C1c1ccncc1 (calculated, isolated molecules, 298.15 K, from a machine-learned potential, ±0.6 kcal/mol)

ion formed: atom, deprotonation enthalpy (kcal/mol)
CS(=O)C1C(=O)[N-]C(=O)C1c1ccncc1: N, 324.9
CS(=O)C1C(=O)NC(=O)[C-]1c1ccncc1: C, 326.0
CS(=O)[C-]1C(=O)NC(=O)C1c1ccncc1: C, 333.4
[CH2-]S(=O)C1C(=O)NC(=O)C1c1ccncc1: C, 352.5